A molecule relaxed and distorted, computed positions (Å). Atoms in the order of the SMILES, hydrogens last

C=C[C@H](N/C=C/c1ccc(F)cc1)[C@H]1CO1

Relaxed:
atom x y z
C1 3.311 -1.482 0.443
C2 2.965 -0.250 0.076
C3 2.195 0.694 0.950
N4 1.007 1.184 0.268
C5 0.021 0.258 -0.042
C6 -1.298 0.508 -0.034
C7 -2.332 -0.437 -0.459
C8 -2.057 -1.568 -1.240
C9 -3.060 -2.458 -1.598
C10 -4.356 -2.205 -1.183
F11 -5.331 -3.063 -1.534
C12 -4.677 -1.093 -0.431
C13 -3.659 -0.216 -0.075
C14 3.075 1.873 1.306
C15 3.184 3.051 0.450
O16 2.404 3.082 1.659
H17 3.889 -2.123 -0.208
H18 3.022 -1.880 1.407
H19 3.245 0.137 -0.897
H20 1.939 0.178 1.885
H21 0.657 2.023 0.712
H22 0.403 -0.709 -0.343
H23 -1.645 1.472 0.323
H24 -1.051 -1.749 -1.591
H25 -2.852 -3.328 -2.201
H26 -5.701 -0.922 -0.132
H27 -3.897 0.657 0.519
H28 3.913 1.624 1.947
H29 2.601 3.094 -0.460
H30 4.085 3.648 0.484

3.764 eV higher:
atom x y z
C1 3.288 -1.408 0.453
C2 2.984 -0.330 0.128
C3 2.210 0.704 0.953
N4 0.958 1.175 0.264
C5 -0.022 0.243 -0.038
C6 -1.296 0.480 -0.019
C7 -2.483 -0.451 -0.489
C8 -1.986 -1.484 -1.252
C9 -3.084 -2.477 -1.584
C10 -4.327 -2.190 -1.187
F11 -5.389 -3.030 -1.490
C12 -4.633 -1.135 -0.422
C13 -3.627 -0.232 -0.073
C14 3.018 1.911 1.253
C15 3.166 3.079 0.444
O16 2.421 3.034 1.644
H17 3.904 -2.142 -0.241
H18 3.013 -1.912 1.369
H19 3.285 0.122 -0.940
H20 1.943 0.209 1.868
H21 0.638 2.016 0.703
H22 0.461 -0.695 -0.375
H23 -1.641 1.441 0.352
H24 -1.060 -1.782 -1.627
H25 -2.785 -3.337 -2.231
H26 -5.647 -0.941 -0.143
H27 -3.993 0.583 0.589
H28 3.858 1.683 1.941
H29 2.622 3.044 -0.511
H30 4.108 3.662 0.427